Electron affinities of radicals (computed, isolated molecules, 298.15 K, ±2 kJ/mol):

radical: anion | electron affinity (kJ/mol)
- [CH2]S(=O)(=O)c1ccc(F)o1: [CH2-]S(=O)(=O)c1ccc(F)o1 | 246.9
- [CH2]S(=O)(=O)c1ccc(S(C)(=O)=O)o1: [CH2-]S(=O)(=O)c1ccc(S(C)(=O)=O)o1 | 281.9
- [CH2]S(=O)(=O)c1ccc(C#N)o1: [CH2-]S(=O)(=O)c1ccc(C#N)o1 | 285.3
- Cc1ccc(C([O])=O)o1: Cc1ccc(C(=O)[O-])o1 | 347.2